Computed conformers of OCc1nnc(/C=N\O)o1 (isolated molecules, atoms numbered as in the SMILES, hydrogens last, ±0.004 eV)

| conformer | shape | ΔE (eV) |
| --- | --- | --- |
| 1 | H11-O1-C2-C3 -69°; O1-C2-C3-N4 108°; N5-C6-C7-N8 0°; C7-N8-O9-H15 0°; hydrogen bond O9-H···N5 1.82 Å | 0.000 |
| 2 | H11-O1-C2-C3 72°; O1-C2-C3-N4 122°; N5-C6-C7-N8 0°; C7-N8-O9-H15 0°; hydrogen bond O9-H···N5 1.82 Å | 0.023 |
| 3 | H11-O1-C2-C3 -3°; O1-C2-C3-N4 1°; N5-C6-C7-N8 -180°; C7-N8-O9-H15 180°; hydrogen bond O1-H···N4 2.19 Å | 0.033 |
| 4 | H11-O1-C2-C3 177°; O1-C2-C3-N4 123°; N5-C6-C7-N8 0°; C7-N8-O9-H15 0°; hydrogen bond O9-H···N5 1.82 Å | 0.048 |
| 5 | H11-O1-C2-C3 65°; O1-C2-C3-N4 -98°; N5-C6-C7-N8 -177°; C7-N8-O9-H15 -180° | 0.057 |